Computed geometry (gas phase, Å, at the energy minimum)

44
C16H20F3NO2S2
N 1.461 0.096 -2.552
C -0.939 0.273 -2.114
H 3.633 -1.398 5.056
H 1.530 -0.897 -2.370
O -0.366 0.027 1.990
C 0.924 0.280 3.901
C 0.719 -0.414 2.708
H -2.890 -0.081 -1.372
F 2.066 2.365 -1.231
C 1.560 -1.467 2.362
C 0.781 2.165 -1.525
C -2.368 -2.190 1.524
H 1.280 1.342 -4.205
O -0.133 -0.146 -4.339
F 0.074 2.770 -0.562
H 1.862 -0.302 -4.533
H -2.557 -3.258 1.605
H 3.259 -2.626 2.941
H 0.255 1.093 4.146
F 0.530 2.831 -2.657
H -3.615 1.884 -2.623
S -1.031 -2.007 0.333
C 0.469 0.658 -1.622
H -2.088 0.133 -3.926
C -1.727 0.681 0.265
C -0.566 -0.249 0.610
H -1.426 1.679 0.575
S -2.888 2.285 -1.574
H 2.114 0.470 5.664
H -3.277 -1.693 1.195
C 1.159 0.289 -3.954
C 1.965 -0.075 4.743
C 2.819 -1.122 4.403
C 2.608 -1.807 3.216
H -2.054 -1.807 2.492
C -1.131 0.541 -3.601
C 0.705 0.039 -0.223
H 1.262 -0.886 -0.368
H 1.395 -2.037 1.463
H -2.587 0.417 0.878
H -1.114 1.608 -3.831
H -0.905 -0.819 -2.045
C -2.114 0.668 -1.217
H 1.347 0.687 0.373
SMILES: CS[C@]1(Oc2ccccc2)C[C@@H](S)[C@H]2COCN[C@]2(C(F)(F)F)C1

33
C16H16O
H 2.462 1.004 4.101
C 1.154 1.796 2.584
H 1.217 -1.323 -3.945
C 0.166 1.302 1.585
H -3.430 3.542 -2.303
C -1.228 0.246 0.181
C 0.605 -1.805 -3.196
C -0.123 -3.797 -2.064
C -0.242 -1.044 -2.403
C 0.667 -3.186 -3.029
C -2.820 2.989 -1.634
H -0.284 0.031 -2.529
H 1.009 0.034 3.849
H -2.712 -0.326 -1.208
H -1.587 -3.509 -0.520
H 0.613 2.433 3.291
H 2.921 3.038 2.656
H 0.106 -0.874 1.601
H 1.329 -3.779 -3.645
H 2.803 2.034 1.206
O -0.488 2.255 0.864
H 1.796 3.476 1.365
C -1.333 1.595 0.011
C -1.042 -1.649 -1.432
H -2.497 -1.458 0.118
C 1.769 0.631 3.348
C -1.963 -0.809 -0.578
H -0.080 -4.868 -1.926
C -0.973 -3.030 -1.271
C 2.233 2.642 1.909
C -2.129 2.363 -0.866
C -0.246 0.064 1.207
H 2.325 -0.019 2.671
SMILES: C#Cc1oc(C(C)C)cc1Cc1ccccc1

37
C12H22O2S
H 1.533 -0.494 -1.945
H 0.117 2.437 2.325
H -2.760 2.004 -0.430
O 1.094 -0.085 2.230
C -1.067 3.670 1.010
H -0.869 4.583 1.572
H -3.216 3.809 1.195
H 1.324 -4.228 -2.578
O 2.325 0.840 0.279
C -1.573 0.773 0.875
H 1.018 3.074 0.954
C 0.399 -2.294 -2.330
H -3.643 1.361 0.944
H -1.079 3.946 -0.049
H 2.458 -2.894 -2.447
C 0.782 -1.244 -0.088
H -0.174 1.568 -0.578
H -2.434 2.889 2.470
C 1.667 -3.539 -0.558
H 2.856 -1.790 -0.135
C 0.055 2.667 1.258
H 1.989 -2.410 1.267
C -2.422 3.089 1.394
H -0.555 -2.727 -2.015
H -1.773 -0.130 0.297
H 0.757 -4.011 -0.176
C -0.222 1.370 0.496
H 0.318 -2.094 -3.399
C -2.688 1.791 0.641
C 1.914 -2.235 0.194
S 1.134 0.251 0.831
C 0.626 -0.981 -1.582
H -0.148 -1.632 0.336
H 2.488 -4.230 -0.366
H -0.208 -0.303 -1.769
H -1.543 0.488 1.929
C 1.518 -3.291 -2.054
SMILES: O=S(=O)(C1CCCCC1)C1CCCCC1

39
C11H21NO4S2
H 0.537 -2.540 -2.515
C 1.225 -1.780 -2.144
H 0.263 0.106 -2.584
H -4.124 -2.546 3.707
O -3.458 -0.015 4.312
C 1.189 0.288 -0.646
H -0.727 2.139 3.083
H 1.736 -2.225 -1.288
H 1.754 -1.484 -4.216
H -0.459 0.231 1.472
O 3.136 -2.629 -3.203
H -2.207 2.306 0.368
C -1.748 1.742 1.170
H 1.460 -0.401 0.165
H 4.374 0.542 -2.044
C -2.680 1.452 2.317
H 3.644 -0.873 -1.293
O 2.928 -0.315 -3.159
H 2.215 1.767 -1.830
H -1.854 3.495 2.572
C 2.469 0.952 -1.146
H -0.154 1.950 -0.870
H -2.519 -1.232 1.168
H 2.992 1.400 -0.296
C 0.269 1.352 -0.057
N -0.835 0.749 0.684
H -0.505 -0.821 -1.307
C -3.205 -1.221 2.014
H 0.853 2.037 0.573
H 3.747 -2.527 -3.936
C 0.462 -0.530 -1.715
H -3.700 1.804 2.266
H -4.179 -0.852 1.699
S -3.297 -2.875 2.707
C 2.246 -1.538 -3.242
C -1.560 2.461 2.474
C 3.429 0.028 -1.872
O -1.164 -0.343 3.414
S -2.555 -0.056 3.200
SMILES: O=S(=O)(CS)[C@H]1C[C@H]1NC[C@@H]1CCO[C@@H](O)CC1